Relaxed molecules: calculated positions (Å); atoms in no particular order

atom x y z
O1 0.252 -0.033 -1.989
H2 -1.337 -0.404 1.871
H3 -1.410 -0.937 -0.871
H4 1.790 0.952 0.425
C5 0.477 0.848 -1.195
H6 1.025 -0.916 1.692
H7 0.149 1.409 0.814
H8 0.856 -1.452 0.029
C9 -0.997 -1.004 1.027
H10 0.386 2.164 -2.513
O11 0.554 2.139 -1.562
H12 -1.138 -2.057 1.291
C13 0.746 0.673 0.273
C14 0.477 -0.741 0.765
O15 -1.830 -0.641 -0.059

Bonds of each atom but hydrogen, with their lengths:
O1: C5 1.207
C5: O1 1.207, O11 1.344, C13 1.503
C9: H2 1.090, H12 1.095, C14 1.520, O15 1.416
O11: C5 1.344, H10 0.966
C13: H4 1.091, C5 1.503, H7 1.091, C14 1.521
C14: H6 1.091, H8 1.091, C9 1.520, C13 1.521
O15: H3 0.961, C9 1.416

Double bond: O1=C5

SMILES: O=C(O)CCCO

Atoms in the order of the SMILES: O1, C5, O11, C13, C14, C9, O15


atom x y z
S1 2.352 -2.447 0.948
H2 -0.834 0.604 1.610
C3 1.283 -0.991 0.757
H4 2.589 0.004 -0.635
C5 -0.826 0.630 -0.532
H6 1.314 -0.944 -1.382
C7 1.535 -0.261 -0.556
H8 -2.117 -0.354 0.890
H9 1.855 -3.125 -0.094
H10 -0.356 -1.823 1.878
C11 -1.653 1.891 -0.664
C12 0.655 0.981 -0.675
H13 0.837 1.473 -1.632
H14 -1.482 2.563 0.175
H15 -1.102 -0.045 -1.350
H16 1.589 -0.346 1.586
H17 0.928 1.694 0.109
C18 -0.194 -1.333 0.919
H19 -1.431 2.414 -1.591
C20 -1.065 -0.087 0.792
H21 -0.470 -2.053 0.142
Cl22 -3.410 1.551 -0.692

Bonds of each atom but hydrogen, with their lengths:
S1: C3 1.816, H9 1.339
C3: S1 1.816, C7 1.523, H16 1.094, C18 1.525
C5: C11 1.514, C12 1.529, H15 1.096, C20 1.525
C7: C3 1.523, H4 1.090, H6 1.094, C12 1.527
C11: C5 1.514, H14 1.088, H19 1.087, Cl22 1.790
C12: C5 1.529, C7 1.527, H13 1.091, H17 1.094
C18: C3 1.525, H10 1.089, C20 1.526, H21 1.095
C20: H2 1.095, C5 1.525, H8 1.090, C18 1.526
Cl22: C11 1.790

SMILES: S[C@@H]1CC[C@@H](CCl)CC1

Atoms in the order of the SMILES: S1, C3, C18, C20, C5, C11, Cl22, C12, C7


atom x y z
H1 -0.016 3.126 0.085
C2 -0.294 2.084 -0.009
C3 -0.295 -2.716 0.186
H4 0.196 -3.546 0.690
H5 -1.629 -0.141 1.231
H6 1.501 -1.550 0.008
H7 2.913 0.721 -1.579
Si8 2.411 1.297 -0.313
H9 -2.330 2.086 0.762
H10 3.116 0.617 0.794
H11 -2.362 -0.464 -0.339
H12 -1.304 -2.631 0.586
C13 -1.725 1.618 -0.015
C14 0.577 1.078 -0.187
H15 -2.192 1.866 -0.973
H16 -0.208 -0.479 -1.415
H17 2.729 2.738 -0.271
C18 -1.581 0.101 0.166
H19 -0.377 -2.966 -0.873
C20 0.480 -1.418 0.373
H21 0.558 -1.180 1.438
C22 -0.167 -0.240 -0.344

Bonds of each atom but hydrogen, with their lengths:
C2: H1 1.083, C13 1.505, C14 1.343
C3: H4 1.088, H12 1.089, H19 1.091, C20 1.523
Si8: H7 1.479, H10 1.478, C14 1.851, H17 1.476
C13: C2 1.505, H9 1.090, H15 1.094, C18 1.535
C14: C2 1.343, Si8 1.851, C22 1.522
C18: H5 1.093, H11 1.088, C13 1.535, C22 1.541
C20: C3 1.523, H6 1.092, H21 1.094, C22 1.523
C22: C14 1.522, H16 1.098, C18 1.541, C20 1.523

Double bond: C2=C14

SMILES: CC[C@H]1CCC=C1[SiH3]

Atoms in the order of the SMILES: C3, C20, C22, C18, C13, C2, C14, Si8